Calculated reaction thermochemistry (gas phase, 298.15 K, ±0.03 eV):

reaction: ΔH (eV)
CCC(O)C(=O)OC + C (methane) -> CCC(C)O + COC=O (methyl formate): 0.403
CCC(O)C(=O)OC + ClCl (chlorine) -> CCC(O)(Cl)C(=O)OC + Cl (hydrogen chloride): -1.397
CCC(O)C(=O)OC + C (methane) -> CCC (propane) + COC(=O)CO: 0.289
CCC(O)C(=O)OC + ClCl (chlorine) -> CCC(O)C(=O)OCCl + Cl (hydrogen chloride): -1.212
CC(=S)S(C)=O + ClCl (chlorine) -> CS(=O)C(=S)CCl + Cl (hydrogen chloride): -1.025
CC(=S)S(C)=O + ClCl (chlorine) -> CC(=S)S(=O)CCl + Cl (hydrogen chloride): -1.064
CC(=S)S(C)=O + C (methane) -> CC (ethane) + CS(=O)C=S: 0.462
COC(=O)CNC(=O)CC(N)=O + C (methane) -> CCC(=O)NCC(=O)OC + NC=O (formamide): 0.454
COC(=O)CNC(=O)CC(N)=O + O (water) -> CO (methanol) + NC(=O)CC(=O)NCC(=O)O: 0.233
COC(=O)CNC(=O)CC(N)=O + C (methane) -> CCNC(=O)CC(N)=O + COC=O (methyl formate): 0.381
COC(=O)CNC(=O)CC(N)=O + O (water) -> COC(=O)CN + NC(=O)CC(=O)O: 0.341
C=C(O)CN(C)C + C (methane) -> C=CO (vinyl alcohol) + CCN(C)C: 0.446
C=C(O)CN(C)C + [H][H] (hydrogen) -> CC(O)CN(C)C: -1.091
C=C(O)CN(C)C + C=CC=C (1,3-butadiene) -> CN(C)CC1(O)CC=CCC1: -1.496
C=C(O)CN(C)C + O (water) -> CN(C)CC(C)(O)O: -0.711
CC(=O)c1nc(N)c[nH]1 + C#N (hydrogen cyanide) -> CC(O)(C#N)c1nc(N)c[nH]1: -0.208
CC(=O)c1nc(N)c[nH]1 + NO (hydroxylamine) -> CC(=NO)c1nc(N)c[nH]1 + O (water): -0.455
CC(=O)c1nc(N)c[nH]1 + CN (methylamine) -> CN=C(C)c1nc(N)c[nH]1 + O (water): -0.072
CC(=O)c1nc(N)c[nH]1 + C (methane) -> CC (ethane) + Nc1c[nH]c(C=O)n1: 0.464
C#CC1CCCC(C(=O)OC)O1 + O (water) -> C#CC1CCCC(C(=O)O)O1 + CO (methanol): 0.144
C#CC1CCCC(C(=O)OC)O1 + ClCl (chlorine) -> C#CC1CCCC(Cl)(C(=O)OC)O1 + Cl (hydrogen chloride): -1.368
C#CC1CCCC(C(=O)OC)O1 + C (methane) -> C#C (acetylene) + COC(=O)C1CCCC(C)O1: 0.115
C#CC1CCCC(C(=O)OC)O1 + ClCl (chlorine) -> C#CC1CCC(Cl)C(C(=O)OC)O1 + Cl (hydrogen chloride): -1.324